Reaction energies (computed, isolated molecules, 298.15 K, ±0.7 kcal/mol):

reaction: type | reaction enthalpy (kcal/mol) | Gibbs energy of reaction (kcal/mol)
O=C(O)c1cc(Cl)ccn1 + O[N+](=O)[O-] = O=C(O)c1nccc(Cl)c1[N+](=O)[O-] + O: nitration of the aromatic ring with nitric acid | -16.4 | -15.0
O=C(O)c1cc(Cl)ccn1 = Clc1ccncc1 + O=C=O: loss of carbon dioxide | -3.7 | -14.3
O=C(O)c1cc(Cl)ccn1 + O[N+](=O)[O-] = O=C(O)c1cc(Cl)cc([N+](=O)[O-])n1 + O: nitration of the aromatic ring with nitric acid | -25.4 | -24.1
CC(C)(C)c1cc(O)oc1C(=O)O + ClCl = CC(C)(C)c1c(C(=O)O)oc(O)c1Cl + Cl: chlorination of the aromatic ring | -22.1 | -21.3
CC(C)(C)c1cc(O)oc1C(=O)O + CN = CNC(=O)c1oc(O)cc1C(C)(C)C + O: condensation of the acid with methylamine | -7.5 | -7.1
CC(C)(C)c1cc(O)oc1C(=O)O + ClCl = CC(C)(CCl)c1cc(O)oc1C(=O)O + Cl: chlorination of a saturated carbon | -29.2 | -28.5
CC(C)(C)c1cc(O)oc1C(=O)O + O[N+](=O)[O-] = CC(C)(C)c1c(C(=O)O)oc(O)c1[N+](=O)[O-] + O: nitration of the aromatic ring with nitric acid | -23.1 | -21.1
OOC1CCCC1 + [H][H] = OC1CCCC1 + O: reduction of the hydroperoxide with hydrogen | -74.8 | -77.2
OOC1CCCC1 = O=C1CCCC1 + O: loss of water from the hydroperoxide | -63.2 | -73.5
OOC1CCCC1 + ClCl = OOC1(Cl)CCCC1 + Cl: chlorination of a saturated carbon | -34.6 | -33.7
OOC1CCCC1 + CSC = OC1CCCC1 + CS(C)=O: oxidation of dimethyl sulfide by the hydroperoxide | -44.3 | -44.1
C=CC(C#N)OCC=Cc1ccc(F)cc1 + BrBr = C=CC(C#N)OCC(Br)C(Br)c1ccc(F)cc1: addition of bromine to the C=C bond | -25.0 | -12.8
C=CC(C#N)OCC=Cc1ccc(F)cc1 + Br = C=CC(C#N)OCC(Br)Cc1ccc(F)cc1: addition of hydrogen bromide to the C=C bond | -15.4 | -4.1
C=CC(C#N)OCC=Cc1ccc(F)cc1 + O = N#CC(CCO)OCC=Cc1ccc(F)cc1: addition of water to the C=C bond | -10.5 | 1.4
C=CC(C#N)OCC=Cc1ccc(F)cc1 + Cl = CC(Cl)C(C#N)OCC=Cc1ccc(F)cc1: addition of hydrogen chloride to the C=C bond | -17.4 | -6.3
CC1CCCCC1C(C)(C)C + C = CC + CC(C)C1CCCCC1C: exchange of groups with methane | 0.7 | -1.3
CC1CCCCC1C(C)(C)C + ClCl = CC1CCC(Cl)CC1C(C)(C)C + Cl: chlorination of a saturated carbon | -32.0 | -31.6
CC1CCCCC1C(C)(C)C + ClCl = CC1CCCC(Cl)C1C(C)(C)C + Cl: chlorination of a saturated carbon | -30.4 | -29.4
O=C(CBr)NCCl + O = O=C(CBr)NCO + Cl: exchange of chlorine for hydroxyl | 0.7 | 1.5
O=C(CBr)NCCl + C = CCBr + O=CNCCl: exchange of groups with methane | 7.4 | 5.4
O=C(CBr)NCCl + C = CBr + CC(=O)NCCl: exchange of groups with methane | 2.8 | 1.7
O=C(CBr)NCCl + ClCl = O=C(CBr)NC(Cl)Cl + Cl: chlorination of a saturated carbon | -25.3 | -24.7